Proton affinities of CC(=O)C=C(O)CF (calculated, isolated molecules, 298.15 K, machine-learned potential, ±1.9 kJ/mol):

ion formed: atom, proton affinity (kJ/mol)
- CC(=[OH+])C=C(O)CF: O, 850.2